**Conformers (computed, isolated molecules, atoms numbered as in the SMILES, hydrogens last, from a machine-learned potential, ±0.1 kcal/mol)**

CC(C)[C@]1(/C=N/O)[C@@H](C)[C@H](C)[C@H]2CCCC[C@@]21F:

conformer: shape, energy above the lowest (kcal/mol)
1: C1-C2-C4-C5 -173°; C2-C4-C5-N6 27°; C5-N6-O7-H27 179°; C10 on C12 equatorial; F18 on C17 axial; C4 on C17 equatorial, 0.00
2: C1-C2-C4-C5 -51°; C2-C4-C5-N6 -40°; C5-N6-O7-H27 -180°; C10 on C12 equatorial; F18 on C17 axial; C4 on C17 equatorial, 2.67
3: C1-C2-C4-C5 -51°; C2-C4-C5-N6 -14°; C5-N6-O7-H27 -179°; C10 on C12 equatorial; F18 on C17 axial; C4 on C17 equatorial, 2.98

CC(C)[C@]1(/C=N/O)[C@@H](C)[C@@H](C)[C@@H]2CCCC[C@@]21F:

1: C1-C2-C4-C5 -57°; C2-C4-C5-N6 -151°; C5-N6-O7-H27 -180°; C10 on C12 axial; F18 on C17 axial; C4 on C17 equatorial, 0.00
2: C1-C2-C4-C5 -55°; C2-C4-C5-N6 -25°; C5-N6-O7-H27 -179°; C10 on C12 axial; F18 on C17 axial; C4 on C17 equatorial, 0.03
3: C1-C2-C4-C5 164°; C2-C4-C5-N6 -47°; C5-N6-O7-H27 -178°; C10 on C12 axial; F18 on C17 axial; C4 on C17 equatorial, 0.78
4: C1-C2-C4-C5 -35°; C2-C4-C5-N6 -82°; C5-N6-O7-H27 178°, 2.72
5: C1-C2-C4-C5 -68°; C2-C4-C5-N6 -35°; C5-N6-O7-H27 -178°, 3.35

C=C/C(=C/c1ccc(C#N)cc1)C1CC1:

1: C1-C2-C3-C4 178°; C3-C4-C5-C6 36°; C2-C3-C13-C14 -66°, 0.00
2: C1-C2-C3-C4 -36°; C3-C4-C5-C6 32°; C2-C3-C13-C14 -57°, 3.09
3: C1-C2-C3-C4 -34°; C3-C4-C5-C6 -146°; C2-C3-C13-C14 -59°, 3.13

C1C[C@H]2NCN[C@H]2C1:

1: differs in other angles, 0.00
2: differs in other angles, 1.65
3: differs in other angles, 2.08

C=C(C)CC(=O)O:

1: C1-C2-C4-C5 -114°; C2-C4-C5-O6 3°; C4-C5-O7-H15 -179°, 0.00
2: C1-C2-C4-C5 -8°; C2-C4-C5-O6 91°; C4-C5-O7-H15 178°, 1.05
3: C1-C2-C4-C5 -106°; C2-C4-C5-O6 -142°; C4-C5-O7-H15 -5°, 2.75
4: C1-C2-C4-C5 24°; C2-C4-C5-O6 -140°; C4-C5-O7-H15 -11°, 4.84
5: C1-C2-C4-C5 -113°; C2-C4-C5-O6 3°; C4-C5-O7-H15 0°, 4.95

Br[C@H]1CCC=C[C@H]1c1ccncc1:

1: C6-C7-C8-C9 -151°, 0.00
2: C6-C7-C8-C9 -142°, 0.02
3: C6-C7-C8-C9 -48°, 2.73